Computed bonds broken and formed (gas phase, 298.15 K, bond dissociation enthalpies in kJ/mol, ±2 kJ/mol)

CC(=O)CC(C)CCl + BrBr (bromine) -> CC(=O)CBr + CC(Br)CCl
Broken: C-C in CC(=O)CC(C)CCl 345.5, Br-Br in BrBr (bromine) 192.5
Formed: C-Br in CC(=O)CBr 261.6, C-Br in CC(Br)CCl 290.2
ΔH = 538.0 - 551.8 = -13.8 kJ/mol

N#CCC(=O)OCCl + Br (hydrogen bromide) -> N#CCC(=O)OCBr + Cl (hydrogen chloride)
Broken: C-Cl in N#CCC(=O)OCCl 344.5, Br-H in Br (hydrogen bromide) 364.7
Formed: C-Br in N#CCC(=O)OCBr 284.0, Cl-H in Cl (hydrogen chloride) 431.1
ΔH = 709.2 - 715.1 = -5.9 kJ/mol